**Computed electron affinities of radicals (gas phase, 298.15 K, ±0.6 kcal/mol)**

radical,anion,electron affinity (kcal/mol)
[CH2]C(=O)Nc1ccc2nc[nH]c2c1,[CH2-]C(=O)Nc1ccc2nc[nH]c2c1,45.2
CC(=O)[N]c1ccc2nc[nH]c2c1,CC(=O)[N-]c1ccc2nc[nH]c2c1,61.4
CC(=O)Nc1ccc2c(c1)[N]C=N2,CC(=O)Nc1ccc2nc[n-]c2c1,75.6